# Conformers (computed, isolated molecules, atoms numbered as in the SMILES, hydrogens last, ±0.4 kJ/mol)

## CO[C@@](O)(Br)Cc1ccc(F)cc1

| conformer | shape | energy above the lowest (kJ/mol) |
| --- | --- | --- |
| 1 | C1-O2-C3-O4 178°; O2-C3-O4-H17 40°; O2-C3-C6-C7 52°; C3-C6-C7-C8 -117° | 0.00 |
| 2 | C1-O2-C3-O4 -50°; O2-C3-O4-H17 87°; O2-C3-C6-C7 -54°; C3-C6-C7-C8 -100° | 0.25 |
| 3 | C1-O2-C3-O4 -49°; O2-C3-O4-H17 110°; O2-C3-C6-C7 -176°; C3-C6-C7-C8 104° | 0.36 |
| 4 | C1-O2-C3-O4 -47°; O2-C3-O4-H17 -78°; O2-C3-C6-C7 71°; C3-C6-C7-C8 97° | 1.32 |
| 5 | C1-O2-C3-O4 177°; O2-C3-O4-H17 46°; O2-C3-C6-C7 176°; C3-C6-C7-C8 102° | 1.54 |

## CC(C)[C@@H]1CCC[C@@H]1NC(=O)[C@H]1CCNC[C@@H](C#N)CS1

| conformer | shape | energy above the lowest (kJ/mol) |
| --- | --- | --- |
| 1 | C1-C2-C4-C5 -62°; C7-C8-N9-C10 116°; C8-N9-C10-O11 4°; N9-C10-C12-C13 -175° | 0.00 |
| 2 | C1-C2-C4-C5 174°; C7-C8-N9-C10 92°; C8-N9-C10-O11 -3°; N9-C10-C12-C13 -135° | 12.51 |
| 3 | C1-C2-C4-C5 176°; C7-C8-N9-C10 121°; C8-N9-C10-O11 -5°; N9-C10-C12-C13 -172° | 14.47 |
| 4 | C1-C2-C4-C5 175°; C7-C8-N9-C10 80°; C8-N9-C10-O11 -5°; N9-C10-C12-C13 -170° | 15.37 |
| 5 | C1-C2-C4-C5 -66°; C7-C8-N9-C10 169°; C8-N9-C10-O11 -1°; N9-C10-C12-C13 -147° | 19.39 |

## CC(C)[C@@H]1CCC[C@@H]1NC(=O)[C@H]1CCNC[C@H](C#N)CS1

| conformer | shape | energy above the lowest (kJ/mol) |
| --- | --- | --- |
| 1 | C1-C2-C4-C5 177°; C7-C8-N9-C10 125°; C8-N9-C10-O11 -4°; N9-C10-C12-C13 -166° | 0.00 |
| 2 | C1-C2-C4-C5 -37°; C7-C8-N9-C10 147°; C8-N9-C10-O11 1°; N9-C10-C12-C13 131° | 2.59 |
| 3 | C1-C2-C4-C5 -36°; C7-C8-N9-C10 139°; C8-N9-C10-O11 -2°; N9-C10-C12-C13 130° | 2.61 |
| 4 | C1-C2-C4-C5 -73°; C7-C8-N9-C10 146°; C8-N9-C10-O11 0°; N9-C10-C12-C13 -171° | 3.80 |
| 5 | C1-C2-C4-C5 -165°; C7-C8-N9-C10 147°; C8-N9-C10-O11 -1°; N9-C10-C12-C13 122° | 9.57 |

## C1CCC[C@@H]2S[C@@H]3OCO[C@@H]3[C@@H]2CC1

| conformer | shape | energy above the lowest (kJ/mol) |
| --- | --- | --- |
| 1 | differs in other angles | 0.00 |
| 2 | differs in other angles | 8.24 |
| 3 | differs in other angles | 12.95 |
| 4 | differs in other angles | 23.45 |